Proton affinities of O=C(O)c1cc(-c2ccccc2)no1 (calculated, isolated molecules, 298.15 K, ±0.6 kcal/mol):

ion formed	atom	proton affinity (kcal/mol)
O=C(O)c1cc(-c2ccccc2)[nH+]o1	N	207.1
OC(=[OH+])c1cc(-c2ccccc2)no1	O	191.7
O=C([OH2+])c1cc(-c2ccccc2)no1	O	171.0